Vibrations of C[C@H]1CSC[C@@H](OCc2cncnn2)[C@H]1Cl, C10H14ClN3OS (calculated, gas phase, harmonic)

Frequencies (harmonic, cm-1): 19, 37, 55, 91, 111, 139, 181, 199, 220, 226, 250, 267, 315, 324, 356, 377, 378, 426, 482, 523, 542, 579, 639, 664, 725, 755, 782, 795, 841, 854, 879, 919, 926, 963, 985, 999, 1009, 1028, 1035, 1063, 1084, 1104, 1126, 1140, 1162, 1170, 1180, 1207, 1216, 1253, 1280, 1294, 1297, 1300, 1314, 1365, 1368, 1386, 1391, 1400, 1417, 1420, 1445, 1468, 1477, 1496, 1502, 1509, 1568, 1617, 2991, 3023, 3036, 3040, 3055, 3073, 3091, 3094, 3112, 3116, 3127, 3133, 3184, 3209
Zero-point energy: 629.2 kJ/mol
Entropy at 298.15 K (vibrations below 60 cm^-1 counted as 60): 515.8 J/(mol K)
Rotational constants (GHz): 0.856, 0.285, 0.253